**Tautomeric equilibria (computed, gas phase, 298.15 K, ±1.7 to 4 kJ/mol)**

tautomer A: tautomer B; ΔH (A to B) (kJ/mol); ΔG (A to B) (kJ/mol)
NC(=O)c1cc(CO)no1: N=C(O)c1cc(CO)no1; 55.4; 57.4
COC(CC(=O)O)=NCC(F)(F)F: COC(C=C(O)O)=NCC(F)(F)F; 55.9; 57.8
COC(CC(=O)O)=NCC(F)(F)F: COC(=CC(=O)O)NCC(F)(F)F; -9.6; -6.2
CS(=O)(=O)C1C(=O)NC(=O)C1c1ccco1: CS(=O)(=O)C1C(=O)NC(O)=C1c1ccco1; 59.2; 60.0
CS(=O)(=O)C1C(=O)NC(=O)C1c1ccco1: CS(=O)(=O)c1c(O)[nH]c(O)c1-c1ccco1; 77.1; 79.8
CS(=O)(=O)C1C(=O)NC(=O)C1c1ccco1: CS(=O)(=O)C1=C(O)N=C(O)C1c1ccco1; 101.7; 103.6
CS(=O)(=O)C1C(=O)NC(=O)C1c1ccco1: CS(=O)(=O)C1=C(O)NC(=O)C1c1ccco1; 51.0; 52.1
CN(C)c1cc(C(N)=O)c(O)o1: CN(C)C1=CC(=C(N)O)C(=O)O1; -0.7; 0.7
CN(C)c1cc(C(N)=O)c(O)o1: CN(C)C1=CC(C(N)=O)C(=O)O1; -19.0; -20.1
CN(C)c1cc(C(N)=O)c(O)o1: CN(C)C1=CC(C(=N)O)C(=O)O1; 38.7; 38.1
CN(C)c1cc(C(N)=O)c(O)o1: CN(C)c1cc(C(=N)O)c(O)o1; 64.4; 65.1
Nc1cc(S(=O)(=O)NC2(NC3CCCCN3)CCNCNC2)[nH]n1: N=C1CC(S(=O)(=O)NC2(NC3CCCCN3)CCNCNC2)=NN1; 69.4; 67.8
Nc1cc(S(=O)(=O)NC2(NC3CCCCN3)CCNCNC2)[nH]n1: N=c1cc(S(=O)(=O)NC2(NC3CCCCN3)CCNCNC2)[nH][nH]1; 117.6; 119.9
Nc1cc(S(=O)(=O)NC2(NC3CCCCN3)CCNCNC2)[nH]n1: Nc1cc(S(=O)(=O)NC2(NC3CCCCN3)CCNCNC2)n[nH]1; 32.0; 28.3
CC(C)C(=O)CC(=O)O: CC(C)=C(O)C=C(O)O; 113.7; 110.5
CC(C)C(=O)CC(=O)O: CC(C)C(O)=CC(=O)O; -11.8; -9.0
CC(C)C(=O)CC(=O)O: CC(C)=C(O)CC(=O)O; 35.4; 33.3
CC(C)C(=O)CC(=O)O: CC(C)C(=O)C=C(O)O; 19.4; 22.3